Conformers, calculated (gas phase, atoms numbered as in the SMILES, hydrogens last, ±0.4 kJ/mol)

C=CC[C@@H](C=C)O/C=C\c1ccc(C#N)cc1:

conformer,shape,energy above the lowest (kJ/mol)
1,C1-C2-C3-C4 122°; C2-C3-C4-C5 -180°; C3-C4-C5-C6 -117°; C3-C4-O7-C8 171°; C4-O7-C8-C9 -176°,0.0
2,C1-C2-C3-C4 121°; C2-C3-C4-C5 176°; C3-C4-C5-C6 111°; C3-C4-O7-C8 163°; C4-O7-C8-C9 -180°,0.4
3,C1-C2-C3-C4 115°; C2-C3-C4-C5 64°; C3-C4-C5-C6 -118°; C3-C4-O7-C8 166°; C4-O7-C8-C9 172°,1.1
4,C1-C2-C3-C4 120°; C2-C3-C4-C5 -60°; C3-C4-C5-C6 -119°; C3-C4-O7-C8 168°; C4-O7-C8-C9 178°,1.3
5,C1-C2-C3-C4 111°; C2-C3-C4-C5 58°; C3-C4-C5-C6 110°; C3-C4-O7-C8 160°; C4-O7-C8-C9 167°,2.2

NC(=O)c1cnc(Cl)o1:

conformer,shape,energy above the lowest (kJ/mol)
1,H10-N1-C2-O3 0°; N1-C2-C4-C5 -180°,0.0
2,H10-N1-C2-O3 -2°; N1-C2-C4-C5 -1°,13.1

C=C[C@@H](OC=N)C(C)(C)C:

conformer,shape,energy above the lowest (kJ/mol)
1,C1-C2-C3-O4 119°; C2-C3-O4-C5 -88°; C3-O4-C5-N6 -2°; C2-C3-C7-C8 61°,0.0
2,C1-C2-C3-O4 135°; C2-C3-O4-C5 -75°; C3-O4-C5-N6 3°; C2-C3-C7-C8 -179°,9.4
3,C1-C2-C3-O4 -6°; C2-C3-O4-C5 -80°; C3-O4-C5-N6 176°; C2-C3-C7-C8 58°,10.4
4,C1-C2-C3-O4 -7°; C2-C3-O4-C5 -79°; C3-O4-C5-N6 174°; C2-C3-C7-C8 -63°,14.5
5,C1-C2-C3-O4 126°; C2-C3-O4-C5 -126°; C3-O4-C5-N6 -6°; C2-C3-C7-C8 -180°,17.1

O=C(O)c1[nH]ncc1SC[C@@H](O)C[C@@]1(Cl)CCNC1:

conformer,shape,energy above the lowest (kJ/mol)
1,O1-C2-O3-H20 18°; O1-C2-C4-N5 15°; C7-C8-S9-C10 -95°; C8-S9-C10-C11 -77°; S9-C10-C11-O12 173°; hydrogen bond O3-H···N18 1.62 Å,0.0
2,O1-C2-O3-H20 1°; O1-C2-C4-N5 -177°; C7-C8-S9-C10 91°; C8-S9-C10-C11 70°; S9-C10-C11-O12 60°; hydrogen bond O12-H···O1 2.08 Å; hydrogen bond N18-H···O12 2.24 Å,4.8
3,O1-C2-O3-H20 1°; O1-C2-C4-N5 -175°; C7-C8-S9-C10 90°; C8-S9-C10-C11 70°; S9-C10-C11-O12 59°; hydrogen bond O12-H···O1 2.03 Å,6.1
4,O1-C2-O3-H20 0°; O1-C2-C4-N5 -175°; C7-C8-S9-C10 124°; C8-S9-C10-C11 131°; S9-C10-C11-O12 52°,19.4
5,O1-C2-O3-H20 0°; O1-C2-C4-N5 177°; C7-C8-S9-C10 14°; C8-S9-C10-C11 -96°; S9-C10-C11-O12 56°,20.8

O=C(O)c1[nH]ncc1SC[C@@H](O)C[C@]1(Cl)CCNC1:

conformer,shape,energy above the lowest (kJ/mol)
1,O1-C2-O3-H20 -1°; O1-C2-C4-N5 -179°; C7-C8-S9-C10 -125°; C8-S9-C10-C11 60°; S9-C10-C11-O12 63°,0.0
2,O1-C2-O3-H20 0°; O1-C2-C4-N5 2°; C7-C8-S9-C10 80°; C8-S9-C10-C11 107°; S9-C10-C11-O12 -60°,4.9
3,O1-C2-O3-H20 0°; O1-C2-C4-N5 -175°; C7-C8-S9-C10 135°; C8-S9-C10-C11 -39°; S9-C10-C11-O12 177°,5.9
4,O1-C2-O3-H20 0°; O1-C2-C4-N5 1°; C7-C8-S9-C10 -9°; C8-S9-C10-C11 -162°; S9-C10-C11-O12 67°,7.9
5,O1-C2-O3-H20 0°; O1-C2-C4-N5 -178°; C7-C8-S9-C10 126°; C8-S9-C10-C11 -143°; S9-C10-C11-O12 65°,8.3

CC(C)(C)[C@@H]1CSCN[C@@H]1NS(=O)(=O)c1ccc2snnc2c1:

conformer,shape,energy above the lowest (kJ/mol)
1,C1-C2-C5-C6 47°; N9-C10-N11-S12 68°; C10-N11-S12-O13 37°; N11-S12-C15-C16 93°; C2 on C5 equatorial; N11 on C10 axial,0.0
2,C1-C2-C5-C6 169°; N9-C10-N11-S12 67°; C10-N11-S12-O13 36°; N11-S12-C15-C16 -83°; C2 on C5 equatorial; N11 on C10 axial,0.0
3,C1-C2-C5-C6 47°; N9-C10-N11-S12 71°; C10-N11-S12-O13 -28°; N11-S12-C15-C16 74°; C2 on C5 equatorial; N11 on C10 axial; hydrogen bond N9-H···O13 2.28 Å,1.4
4,C1-C2-C5-C6 -74°; N9-C10-N11-S12 80°; C10-N11-S12-O13 177°; N11-S12-C15-C16 -74°; C2 on C5 equatorial; N11 on C10 axial,7.2
5,C1-C2-C5-C6 165°; N9-C10-N11-S12 56°; C10-N11-S12-O13 156°; N11-S12-C15-C16 88°; C2 on C5 equatorial; N11 on C10 axial,9.3